Calculated conformers (isolated molecules, atoms numbered as in the SMILES, hydrogens last, ±0.004 eV)

CP(C)N1CC[C@]2(/C=N/O)C[C@H]12

{"conformer": "1", "shape": "C1-P2-N4-C5 -57°; C6-C7-C8-N9 -5°; C8-N9-O10-H24 -180°", "energy_above_the_lowest_ev": 0.000}
{"conformer": "2", "shape": "C1-P2-N4-C5 166°; C6-C7-C8-N9 -151°; C8-N9-O10-H24 -178°", "energy_above_the_lowest_ev": 0.043}
{"conformer": "3", "shape": "C1-P2-N4-C5 -166°; C6-C7-C8-N9 148°; C8-N9-O10-H24 178°", "energy_above_the_lowest_ev": 0.054}
{"conformer": "4", "shape": "C1-P2-N4-C5 167°; C6-C7-C8-N9 140°; C8-N9-O10-H24 179°", "energy_above_the_lowest_ev": 0.088}

CP(C)N1CC[C@]2(/C=N\O)C[C@H]12

{"conformer": "1", "shape": "C1-P2-N4-C5 -167°; C6-C7-C8-N9 169°; C8-N9-O10-H24 -180°", "energy_above_the_lowest_ev": 0.000}
{"conformer": "2", "shape": "C1-P2-N4-C5 44°; C6-C7-C8-N9 170°; C8-N9-O10-H24 -179°", "energy_above_the_lowest_ev": 0.021}
{"conformer": "3", "shape": "C1-P2-N4-C5 -93°; C6-C7-C8-N9 169°; C8-N9-O10-H24 -180°", "energy_above_the_lowest_ev": 0.024}
{"conformer": "4", "shape": "C1-P2-N4-C5 -165°; C6-C7-C8-N9 69°; C8-N9-O10-H24 179°", "energy_above_the_lowest_ev": 0.033}
{"conformer": "5", "shape": "C1-P2-N4-C5 -166°; C6-C7-C8-N9 -72°; C8-N9-O10-H24 -179°", "energy_above_the_lowest_ev": 0.042}

C=Cc1cccc(S(=O)(=O)NCC2CC2)c1

{"conformer": "1", "shape": "C1-C2-C3-C4 3°; C6-C7-S8-O9 161°; C7-S8-N11-C12 -63°; S8-N11-C12-C13 -176°; N11-C12-C13-C14 -82°", "energy_above_the_lowest_ev": 0.000}
{"conformer": "2", "shape": "C1-C2-C3-C4 5°; C6-C7-S8-O9 -22°; C7-S8-N11-C12 -60°; S8-N11-C12-C13 -175°; N11-C12-C13-C14 -151°", "energy_above_the_lowest_ev": 0.003}
{"conformer": "3", "shape": "C1-C2-C3-C4 172°; C6-C7-S8-O9 -36°; C7-S8-N11-C12 84°; S8-N11-C12-C13 179°; N11-C12-C13-C14 -152°", "energy_above_the_lowest_ev": 0.034}
{"conformer": "4", "shape": "C1-C2-C3-C4 176°; C6-C7-S8-O9 39°; C7-S8-N11-C12 -84°; S8-N11-C12-C13 176°; N11-C12-C13-C14 83°", "energy_above_the_lowest_ev": 0.035}
{"conformer": "5", "shape": "C1-C2-C3-C4 13°; C6-C7-S8-O9 167°; C7-S8-N11-C12 -84°; S8-N11-C12-C13 -179°; N11-C12-C13-C14 81°", "energy_above_the_lowest_ev": 0.043}

C#CCC/C(O)=C\CC(=O)O

{"conformer": "1", "shape": "C2-C3-C4-C5 -69°; C3-C4-C5-O6 -77°; C4-C5-O6-H17 173°; C5-C7-C8-C9 -127°; C7-C8-C9-O10 -13°", "energy_above_the_lowest_ev": 0.000}
{"conformer": "2", "shape": "C2-C3-C4-C5 -67°; C3-C4-C5-O6 -74°; C4-C5-O6-H17 177°; C5-C7-C8-C9 135°; C7-C8-C9-O10 9°", "energy_above_the_lowest_ev": 0.013}
{"conformer": "3", "shape": "C2-C3-C4-C5 67°; C3-C4-C5-O6 70°; C4-C5-O6-H17 -176°; C5-C7-C8-C9 -92°; C7-C8-C9-O10 104°", "energy_above_the_lowest_ev": 0.020}
{"conformer": "4", "shape": "C2-C3-C4-C5 177°; C3-C4-C5-O6 -70°; C4-C5-O6-H17 176°; C5-C7-C8-C9 -127°; C7-C8-C9-O10 -9°", "energy_above_the_lowest_ev": 0.034}
{"conformer": "5", "shape": "C2-C3-C4-C5 -178°; C3-C4-C5-O6 68°; C4-C5-O6-H17 180°; C5-C7-C8-C9 -132°; C7-C8-C9-O10 -9°", "energy_above_the_lowest_ev": 0.037}

CN(C)c1cc(/N=N\c2nnno2)c(CO)c(C(C)(C)C)c1

{"conformer": "1", "shape": "C1-N2-C4-C5 16°; C5-C6-N7-N8 -64°; N7-N8-C9-N10 -67°; C6-C14-C15-O16 -86°; C14-C15-O16-H32 35°; hydrogen bond O16-H···N10 2.15 Å", "energy_above_the_lowest_ev": 0.000}
{"conformer": "2", "shape": "C1-N2-C4-C5 16°; C5-C6-N7-N8 -72°; N7-N8-C9-N10 -72°; C6-C14-C15-O16 -106°; C14-C15-O16-H32 54°; hydrogen bond O16-H···N10 2.19 Å", "energy_above_the_lowest_ev": 0.062}

CC/C(=C/O)Oc1c(F)noc1C(=O)NCN

{"conformer": "1", "shape": "C1-C2-C3-C4 -117°; C3-C4-O5-H24 8°; C2-C3-O6-C7 81°; C3-O6-C7-C8 -78°; O11-C12-C13-O14 179°; hydrogen bond O5-H···O14 1.82 Å", "energy_above_the_lowest_ev": 0.000}
{"conformer": "2", "shape": "C1-C2-C3-C4 -114°; C3-C4-O5-H24 -8°; C2-C3-O6-C7 102°; C3-O6-C7-C8 -71°; O11-C12-C13-O14 169°; hydrogen bond O5-H···O14 1.81 Å", "energy_above_the_lowest_ev": 0.080}
{"conformer": "3", "shape": "C1-C2-C3-C4 0°; C3-C4-O5-H24 1°; C2-C3-O6-C7 52°; C3-O6-C7-C8 52°; O11-C12-C13-O14 -2°", "energy_above_the_lowest_ev": 0.190}
{"conformer": "4", "shape": "C1-C2-C3-C4 -116°; C3-C4-O5-H24 1°; C2-C3-O6-C7 51°; C3-O6-C7-C8 49°; O11-C12-C13-O14 -7°", "energy_above_the_lowest_ev": 0.199}
{"conformer": "5", "shape": "C1-C2-C3-C4 -115°; C3-C4-O5-H24 -3°; C2-C3-O6-C7 55°; C3-O6-C7-C8 56°; O11-C12-C13-O14 -178°", "energy_above_the_lowest_ev": 0.226}